Calculated conformers of CS[C@](N)(O)CC(N)=O (gas phase, atoms numbered as in the SMILES, hydrogens last, machine-learned potential, ±0.1 kcal/mol)

conformer,shape,energy above the lowest (kcal/mol)
1,C1-S2-C3-N4 -60°; S2-C3-N4-H13 -174°; S2-C3-O5-H15 -81°; S2-C3-C6-C7 61°; C3-C6-C7-N8 -135°; hydrogen bond O5-H···O9 1.85 Å,0.00
2,C1-S2-C3-N4 166°; S2-C3-N4-H13 -178°; S2-C3-O5-H15 -171°; S2-C3-C6-C7 -179°; C3-C6-C7-N8 154°; hydrogen bond O5-H···O9 1.92 Å,0.56
3,C1-S2-C3-N4 78°; S2-C3-N4-H13 -162°; S2-C3-O5-H15 -80°; S2-C3-C6-C7 67°; C3-C6-C7-N8 -134°; hydrogen bond O5-H···O9 1.82 Å,0.63
4,C1-S2-C3-N4 -176°; S2-C3-N4-H13 -167°; S2-C3-O5-H15 48°; S2-C3-C6-C7 -45°; C3-C6-C7-N8 -60°; hydrogen bond N8-H···N4 2.16 Å,0.72
5,C1-S2-C3-N4 173°; S2-C3-N4-H13 -69°; S2-C3-O5-H15 -160°; S2-C3-C6-C7 178°; C3-C6-C7-N8 132°; hydrogen bond O5-H···O9 1.83 Å,0.84